## Computed conformers (isolated molecules, atoms numbered as in the SMILES, hydrogens last, ±0.004 eV)

### O=C(O)C=C=Cc1ccc(F)cc1

conformer	shape	ΔE (eV)
1	O1-C2-O3-H14 0°; O1-C2-C4-C5 -179°; C5-C6-C7-C8 -2°	0.000
2	O1-C2-O3-H14 0°; O1-C2-C4-C5 0°; C5-C6-C7-C8 -5°	0.023
3	O1-C2-O3-H14 -180°; O1-C2-C4-C5 180°; C5-C6-C7-C8 -179°	0.114

### COCc1cc(-c2ccc(Cl)cc2)n[nH]1

conformer	shape	ΔE (eV)
1	C1-O2-C3-C4 72°; O2-C3-C4-C5 -143°; C5-C6-C7-C8 1°	0.000
2	C1-O2-C3-C4 -177°; O2-C3-C4-C5 -166°; C5-C6-C7-C8 5°	0.009
3	C1-O2-C3-C4 -64°; O2-C3-C4-C5 -61°; C5-C6-C7-C8 -170°	0.065

### O=[N+]([O-])c1ccc(Cl)c(/N=N/c2cccc3ncnnc23)c1

conformer	shape	ΔE (eV)
1	O1-N2-C4-C5 -2°; C7-C9-N10-N11 -167°; N10-N11-C12-C13 -30°	0.000
2	O1-N2-C4-C5 -175°; C7-C9-N10-N11 -176°; N10-N11-C12-C13 31°	0.006
3	O1-N2-C4-C5 179°; C7-C9-N10-N11 175°; N10-N11-C12-C13 -139°	0.064
4	O1-N2-C4-C5 3°; C7-C9-N10-N11 -166°; N10-N11-C12-C13 138°	0.065

### O=[N+]([O-])c1ccc([C@@H]2CC[C@H]2C2CC2)cc1

conformer	shape	ΔE (eV)
1	O1-N2-C4-C5 1°; C6-C7-C8-C9 50°; C10-C11-C12-C13 -94°	0.000
2	O1-N2-C4-C5 179°; C6-C7-C8-C9 159°; C10-C11-C12-C13 -85°	0.006
3	O1-N2-C4-C5 1°; C6-C7-C8-C9 50°; C10-C11-C12-C13 -35°	0.023
4	O1-N2-C4-C5 180°; C6-C7-C8-C9 -126°; C10-C11-C12-C13 69°	0.028
5	O1-N2-C4-C5 -1°; C6-C7-C8-C9 -11°; C10-C11-C12-C13 40°	0.037